## Proton affinities, calculated (isolated molecules, 298.15 K, ±2 kJ/mol)

### C=CCOCC=CC=O

ion formed: atom; proton affinity (kJ/mol)
C=CCOCC=CC=[OH+]: O; 875
C=CC[OH+]CC=CC=O: O; 874

### C=CCOCC=CCC

C=CC[OH+]CC=CCC: O; 850